Calculated bonds broken and formed (isolated molecules, 298.15 K, bond dissociation enthalpies in kJ/mol, ±2 kJ/mol)

CN(C)COC(=N)CF + [H][H] -> CN(C)COC=N + CF; broken C-C in CN(C)COC(=N)CF 391, H-H in [H][H] 435; formed C-H in CN(C)COC=N 416, C-H in CF 423; ΔH 826 - 839 = -13 kJ/mol